## Geometry, computed (gas phase, Å, at the energy minimum)

43
C15H23N3O2
H 4.3809 0.0842 0.6796
C -2.8329 0.3014 -2.5963
H -0.7697 -0.3410 -2.1499
N 4.1085 -0.8901 0.7305
H 4.9150 -1.0391 2.6395
C -0.3975 3.6835 -1.8255
C -1.1935 1.7061 -1.7620
H 0.3341 -0.7585 3.8819
N -1.3367 3.7243 -2.7131
H 2.9467 -0.6861 -1.0012
O -0.2246 2.4847 -1.1939
H -2.6624 0.2558 0.1380
H 3.0073 0.2590 3.0110
H -1.3866 -2.3730 -0.7591
H -3.8363 2.0585 -3.4821
C 0.4264 -0.3435 2.8782
H 0.2554 4.4802 -1.5169
C 2.8556 -1.0862 0.0076
H -2.8960 -0.5786 -3.2323
H -2.5593 -2.1840 0.5470
C 1.6149 -0.9611 2.1675
H -2.5034 1.4503 -4.4545
C -0.8352 -0.5874 2.0531
H -0.4221 0.9778 0.6670
C 3.9903 -1.2917 2.1252
C -2.8415 1.6195 -3.4312
H 1.8256 0.6440 0.7589
C 1.6822 -0.4494 0.7304
H 3.8777 -2.3777 2.1403
H -1.6925 -0.0734 2.4927
N 2.8693 -0.7373 2.8760
H -3.7067 0.2964 -1.9431
H -1.0573 -1.6558 2.0434
C -1.8540 2.4356 -2.6706
C -1.8319 -0.3126 -0.2958
C -2.2312 -1.7805 -0.4089
H 1.4671 -2.0467 2.1127
H 2.6696 -2.1600 -0.0775
H -3.0517 -1.9035 -1.1148
O 0.4902 -0.7428 0.0280
H 0.5956 0.7337 2.9840
C -0.6345 -0.0991 0.6244
C -1.5551 0.2640 -1.6884

Structure: C[C@@H]([C@H]1CC[C@@H]2NCNC[C@H]2O1)[C@H]1CCc2ncoc21

22
C7H9NO5
H 0.2149 1.3748 0.0185
H 3.7796 -3.1922 -1.5644
C -1.0154 -0.1848 0.7946
O 0.9670 -0.8438 -1.2807
H -3.9061 2.9661 -0.6262
C 1.6840 -0.9147 -0.3070
H 0.0927 1.3284 1.7602
H 2.3389 0.4935 1.1214
O 3.6801 -1.8665 0.6214
H -3.3404 1.6570 -1.7004
C -3.6357 1.9187 -0.6867
H 1.4317 -0.8347 1.7842
O -2.1566 0.3203 0.1784
O -1.9912 2.4279 0.9955
C 1.4605 -0.1311 0.9525
C 2.9107 -1.8365 -0.3190
C -2.5055 1.6413 0.2529
N 3.0128 -2.5570 -1.4495
O -1.0511 -1.3180 1.1627
H -4.4848 1.2929 -0.4201
H 2.3161 -2.4460 -2.1633
C 0.1979 0.7044 0.8749

Structure: CC(=O)OC(=O)CCC(=O)C(N)=O

50
C18H26BrNO4
O -2.7130 -0.0088 -2.3618
H 0.7766 1.8930 3.6070
H 2.6824 0.0236 1.9783
H -3.0380 -2.2317 -0.1008
H 0.9671 1.3426 -3.6252
O -4.5593 -0.9514 -0.5641
C -2.8487 -0.2759 0.8647
H 0.2627 3.2943 -2.2444
H 3.6374 -1.4346 1.7871
H -1.3269 0.7065 2.8309
C 3.2174 -1.9774 -0.7324
C -3.2028 -1.1769 -0.3212
O 2.8056 -0.7137 -3.6422
H 3.9524 -0.0260 0.7719
H 3.9375 -2.4717 -0.0804
H 0.0636 2.9939 0.1914
C 0.8922 1.0236 0.2204
C -1.0147 0.9080 1.8023
H 0.6726 -2.6747 -0.0629
C 0.5039 0.9179 1.6916
H 1.8292 -1.8042 -2.3590
H -3.9185 1.5522 1.4414
C -3.6896 0.9576 0.5624
Br -3.5633 -1.1199 2.5315
C 2.2336 -1.1907 0.1628
C 0.5785 2.3703 -1.7819
H 2.4725 -0.7704 -4.5403
H 0.5461 -1.8039 1.4508
H 2.7442 -2.7824 -1.2968
C 3.1654 -0.6120 1.2484
H -5.7384 0.2222 0.6302
C 0.9883 1.3018 -2.5459
C 0.4886 2.1987 -0.4067
H 0.6872 3.0142 2.2507
H -5.2791 0.9481 -0.9301
H 0.8359 -0.0280 2.1009
H 1.8122 -3.0188 1.2397
H -1.4340 1.8659 1.4853
C 1.0615 2.0405 2.5646
H 2.1480 2.0728 2.5077
C 1.4921 -0.0230 -0.5386
H -3.1318 1.5608 -0.1567
C 1.4085 0.1154 -1.9408
C -2.3239 -0.7603 -1.5056
H 3.7699 -1.3357 -1.4167
H -1.3034 -1.1771 -1.5206
C -4.9312 0.3526 -0.0889
C 1.2550 -2.2224 0.7426
N 1.6218 -0.9541 -2.8536
O -1.4933 -0.1308 0.9533

Structure: C[C@@H](CO[C@@]1(Br)CCO[C@H]1C=O)c1cccc(NO)c1C(C)(C)C

50
C18H26BrNO4
O -1.8647 0.0127 -5.3711
H -0.1126 -4.3566 3.0013
H 2.2714 2.1882 -3.3490
H 0.0181 -1.2131 0.6360
C 1.7512 0.4276 -1.4524
H 0.2777 3.5255 -2.0662
H 1.8300 3.1411 -1.3222
H 0.3260 2.8749 -0.4434
C 0.7391 -1.3265 3.2411
H -0.1480 0.3556 -4.5576
O 0.5180 -0.2686 2.4172
H -1.4139 2.8285 1.0637
H -1.3363 -0.8572 1.7163
H 1.5686 0.1790 -0.4131
C -0.6975 0.8557 -1.9737
C -1.5192 0.5335 -3.0879
C 0.7469 1.4182 -2.0733
C -0.3919 -0.4726 1.3254
C 1.8598 -1.0306 4.2199
H -2.3122 1.5055 1.7978
H -2.1985 0.7096 -5.9398
H 1.7686 -2.3657 1.6794
C -0.5733 0.8757 0.6432
H -4.3732 -0.4637 -1.5522
C -1.3125 1.8591 1.5507
C 0.7930 2.8146 -1.4192
C 1.2181 -2.6401 2.5859
C 1.3174 1.6762 -3.4805
N -1.0715 0.7345 -4.4302
O -0.3691 -3.6751 1.1133
C -1.2775 0.6574 -0.6921
H 2.6549 -0.5479 3.6498
C 0.1402 -3.6408 2.2042
C -2.8263 0.0763 -2.9269
H 1.6621 -2.7731 5.4911
C 2.2789 -2.4143 4.6665
H -2.9995 0.0407 0.4251
C -2.5861 0.1864 -0.5627
C -3.3626 -0.0987 -1.6672
H 3.3273 -2.4757 4.9461
H 1.7334 -0.5050 -2.0181
H -3.4037 -0.1572 -3.8044
H 2.7588 0.8418 -1.5226
H -0.7630 1.9923 2.4813
O 2.0791 -3.2574 3.5215
H 0.6776 2.3092 -4.0877
H 0.4241 1.2669 0.4991
H 1.5448 0.7546 -4.0189
H 1.5413 -0.3778 5.0268
Br -0.9135 -1.7235 4.3302

Structure: C[C@@H](CO[C@]1(Br)CCO[C@H]1C=O)c1cccc(NO)c1C(C)(C)C

56
C18H33NO3Si
C 2.6719 -0.9880 0.3892
H -2.7715 1.7623 2.7591
H 2.0954 -1.8898 -4.0752
C 0.8965 -2.9633 1.8589
H -1.6662 4.1188 1.1626
H -0.3471 -1.4967 -4.2549
C -4.0067 3.4642 2.1602
H -2.1413 3.2724 3.4499
H -4.9244 3.0061 2.5193
C 0.4171 1.6167 -1.4095
C -2.6682 2.8369 2.6033
C -2.1244 3.1275 1.1859
C 0.7167 -1.9276 -2.4273
H -3.8437 3.9381 -0.0585
O 0.9578 -0.5297 -2.1993
H 0.1623 -2.1795 2.0576
H 0.7010 1.9797 -2.3971
C -0.6402 2.5577 -0.8119
H 1.3086 1.6514 -0.7831
C 1.9846 -2.3994 -3.1191
C -1.7615 2.6962 -1.7497
H 1.9673 -0.1845 0.6070
C -1.1590 2.1191 0.5687
H 2.8585 -2.1718 -2.5109
H 0.8710 1.5511 3.9605
H 2.5710 -4.9587 -0.1200
H 1.9557 0.7785 2.7901
H -1.6599 1.1529 0.4971
H -3.9328 2.2210 0.3598
H -0.4660 -2.3582 -0.6740
H -0.2525 -0.2405 -0.5483
C 3.0571 -3.9858 -0.0278
H 3.6425 -3.8194 -0.9323
H 3.7520 -4.0416 0.8120
N -2.6317 2.7719 -2.5079
C -0.4734 -2.1123 -3.3644
H 3.4013 -1.0260 1.2016
H 0.3668 -3.9171 1.8334
H -0.9995 0.1546 -2.1053
H -0.5414 -3.1563 -3.6695
H 3.1931 -0.7239 -0.5298
O -0.0467 0.8586 2.2331
C 0.0110 1.9909 1.5168
H -0.1898 3.5450 -0.6923
H 0.7976 -0.2189 3.7144
C 0.4843 -2.6807 -1.1107
H 0.3316 -3.7372 -1.3579
C 0.9685 0.7416 3.2419
Si 1.7952 -2.6326 0.2499
C -0.0619 0.1844 -1.5396
O 0.8703 2.8254 1.6517
H 1.5930 -2.9930 2.6991
H -4.0321 4.5312 2.3743
H 1.9483 -3.4742 -3.2941
H -1.4143 -1.8476 -2.8840
C -3.5917 3.2000 0.6971

Structure: COC(=O)[C@@H](C1CCC1)[C@H](C#N)CCOC(C)(C)C[Si](C)(C)C